Electron affinities of radicals (calculated, gas phase, 298.15 K, from a machine-learned potential, ±2 kJ/mol)

radical: anion | electron affinity (kJ/mol)
C[N]C1(C#N)CC(C)CC1C: C[N-]C1(C#N)CC(C)CC1C | 149.7
[O]B(O)C1CCCC1O: [O-]B(O)C1CCCC1O | 320.0
CN(C)N1CC[C](C(N)=O)CC1: CN(C)N1CC[C-](C(N)=O)CC1 | 140.0
CN(C)N1CCC(C([NH])=O)CC1: CN(C)N1CCC(C([NH-])=O)CC1 | 286.9
CC(CCC[NH])P(C)(C)=O: CC(CCC[NH-])P(C)(C)=O | 123.1
COCCC([O])C(C)(C)C: COCCC([O-])C(C)(C)C | 208.6
[O]Cc1cnsc1: [O-]Cc1cnsc1 | 229.8
O=C([CH]C(F)F)OCc1ccco1: O=C([CH-]C(F)F)OCc1ccco1 | 260.9
[NH]CC1CCC(O)CC1: [NH-]CC1CCC(O)CC1 | 83.0
NCC1CCC([O])CC1: NCC1CCC([O-])CC1 | 198.6
COC(=O)[CH]C(=O)NCC(C)=O: COC(=O)[CH-]C(=O)NCC(C)=O | 288.7
COC(=O)CC(=O)[N]CC(C)=O: COC(=O)CC(=O)[N-]CC(C)=O | 327.3
COC(=O)CC(=O)N[CH]C(C)=O: COC(=O)CC(=O)N[CH-]C(C)=O | 185.7
[CH2]C(=O)CNC(=O)CC(=O)OC: [CH2-]C(=O)CNC(=O)CC(=O)OC | 239.2
CC(C)(C)[C]1CC1=O: CC(C)(C)[C-]1CC1=O | 183.0